Computed enthalpies of isomers (isolated molecules, 298.15 K)

**C4H9N3O2Si (±0.5 kcal/mol)**

isomer	relative enthalpy (kcal/mol)
C[Si](C)(CO)c1nnno1	37.3
C[Si](C)(C)Oc1nnon1	14.6
C[Si](C)(C)Oc1nnno1	0.0

**C6H7F2NO (±0.2 kcal/mol)**

isomer	relative enthalpy (kcal/mol)
CC#CC/C(=N\O)C(F)F	0.0
CC#CC/C(=N/O)C(F)F	2.7

**C13H16O (±0.2 kcal/mol)**

isomer	relative enthalpy (kcal/mol)
C=C(C)/C=C\c1cccc(CCO)c1	5.8
C=C(C)/C=C/c1cccc(CCO)c1	0.0

**C11H10N2O2 (±0.7 kcal/mol)**

isomer	relative enthalpy (kcal/mol)
CC(=O)c1cccc(C(=O)NCC#N)c1	3.5
C#C[C@H](NC(=O)c1ccccc1)C(N)=O	24.9
CC(=O)[C@H](C#N)NC(=O)c1ccccc1	5.9
CC(=O)NCC(=O)c1cccc(C#N)c1	0.0
CC(=O)Nc1cccc(C(=O)CC#N)c1	1.6

**C11H12N2O2 (±0.2 kcal/mol)**

isomer	relative enthalpy (kcal/mol)
COC(=O)/C=C/C=N/c1ccc(N)cc1	0.0
COC(=O)/C=C\C=N/c1ccc(N)cc1	5.3
COC(=O)/C=C/C=N\c1ccc(N)cc1	3.2
COC(=O)/C=C\C=N\c1ccc(N)cc1	1.1

**C17H29NO (±0.3 kcal/mol)**

isomer	relative enthalpy (kcal/mol)
C1C[C@H](CC2CCNCC2)[C@H]2O[C@@H]3CCC[C@H]3[C@H]2C1	11.3
C1C[C@H](CC2CCNCC2)[C@H]2O[C@H]3CCC[C@H]3[C@H]2C1	2.7
C1C[C@H](CC2CCNCC2)[C@H]2O[C@H]3CCC[C@H]3[C@@H]2C1	0.0
C1C[C@H](CC2CCNCC2)[C@H]2O[C@@H]3CCC[C@H]3[C@@H]2C1	15.2

**C11H13NO (±0.2 kcal/mol)**

isomer	relative enthalpy (kcal/mol)
c1ccc2c(c1)C[C@H]1COCN[C@@H]21	0.0
c1ccc2c(c1)C[C@H]1COCN[C@H]21	0.2

**C10H17NO (±0.5 kcal/mol)**

isomer	relative enthalpy (kcal/mol)
CN(C)[C@@H]1C=C[C@H](CCO)C=C1	7.5
C=C(C)CC(=O)N(C)CC1CC1	0.0
C#C[C@H]1CN(C(C)(C)C)CCO1	28.8
C=CCC/N=C(\CC1CC1)OC	20.8